## Geometry, computed (gas phase, Å, at the energy minimum)

### NC(=O)[C@@H]1CCC[C@H]1COc1nccnn1, C10H14N4O2

30
NC(=O)[C@@H]1CCC[C@H]1COc1nccnn1 C10H14N4O2
C -1.4789 -2.6533 -1.7333
C -2.3404 -1.4523 -1.3536
N -1.5438 -0.3918 2.1536
C -2.0251 -1.1609 1.1416
C 0.8821 -0.0192 -0.6027
H -1.5840 -3.4292 -0.9736
N 3.1403 3.2292 -0.1761
H 0.7178 -2.8286 -1.6719
H 0.5850 0.6290 -1.4283
C 1.5935 1.8177 0.7225
C -0.0623 -1.1845 -0.4492
N 1.4700 2.4618 1.8920
N 2.3732 2.1440 -0.3011
C -0.0680 -2.0750 -1.7007
H -0.7912 0.2534 1.9858
O 0.8266 0.7345 0.6254
H 1.9080 -0.3429 -0.7746
H -1.6292 0.3355 -0.3144
H 0.2629 -1.7756 0.4100
H -3.3356 -1.7292 -1.0160
H 3.7169 4.7859 1.0190
O -2.7719 -2.1033 1.3334
H 2.1804 4.0933 2.9173
H -1.7415 -3.0822 -2.6988
H 0.0943 -1.4593 -2.5906
C -1.5471 -0.7508 -0.2439
H -2.4342 -0.7834 -2.2109
H -1.7144 -0.7068 3.0913
C 3.0818 3.9158 0.9519
C 2.2348 3.5285 1.9957

Rotational constants (GHz): 1.176, 0.276, 0.234

### CC(=O)N/C=C/CC(F)(F)F, C6H8F3NO

19
CC(=O)N/C=C/CC(F)(F)F C6H8F3NO
F -1.0885 3.0461 1.0525
F 0.6085 4.3584 1.2415
H 0.7660 0.2904 1.6307
H -1.8251 -3.7633 -1.6562
O -0.7036 -1.5575 -2.4649
H 0.0484 0.4178 -1.3630
C 0.6494 0.7363 0.6500
H -0.1472 -1.7728 0.6256
C 1.0353 2.1716 0.4956
N -0.1952 -1.3198 -0.2692
F 0.3154 2.7626 2.6614
H 0.9085 2.5018 -0.5339
C 0.2095 3.0865 1.3643
C -0.6228 -2.0442 -1.3566
H 2.0749 2.3394 0.7796
C -0.9530 -3.4865 -1.0721
H -0.1175 -4.1036 -1.3990
C 0.1774 0.0161 -0.3682
H -1.1404 -3.6793 -0.0179

Rotational constants (GHz): 3.179, 0.365, 0.356

### CC(=O)N/C=C\CC(F)(F)F, C6H8F3NO

19
CC(=O)N/C=C\CC(F)(F)F C6H8F3NO
C 0.5590 0.2210 -1.2183
H -1.7427 -0.9596 -0.3520
H 0.1939 -0.2808 0.7607
F -3.5636 0.5747 0.6249
F -1.5464 1.2268 1.0103
H -0.8130 0.8203 -2.6482
H 3.2012 -1.6459 1.9009
C -0.6879 0.3727 -1.6747
F -2.6974 2.1474 -0.5639
C -1.9200 -0.0541 -0.9347
C 2.1917 -0.5619 0.3843
N 0.8884 -0.2832 0.0351
C 2.3946 -0.9231 1.8324
H 2.6928 -0.0266 2.3748
H 1.4958 -1.3263 2.2944
H -2.7315 -0.2672 -1.6278
H 1.4209 0.4821 -1.8131
O 3.1011 -0.4987 -0.4147
C -2.4369 0.9823 0.0294

Rotational constants (GHz): 2.313, 0.517, 0.463

### Cc1nc2ccc(CO)cc2[nH]1, C9H10N2O

22
Cc1nc2ccc(CO)cc2[nH]1 C9H10N2O
H -0.1217 0.8378 -2.0487
H -3.0805 0.4598 1.0307
H 4.2892 -0.8948 0.8694
H 3.7498 -2.4932 0.3511
H 3.6230 -2.0304 2.0539
C 2.1683 -1.1408 0.8265
N 1.1939 -1.2086 1.6943
C -1.1821 -0.3852 1.5337
C 0.4755 -0.1571 -0.2132
O -2.1724 2.5065 -2.1718
C -2.7101 1.3937 -1.4717
C -2.0698 0.2698 0.6928
C -1.6994 0.7040 -0.5918
H -1.4749 -0.7123 2.5206
H 2.3918 -0.3587 -1.1354
C 3.5410 -1.6698 1.0339
H -1.7871 3.0973 -1.5213
H -3.0671 0.7173 -2.2475
H -3.5733 1.6898 -0.8697
N 1.8001 -0.5193 -0.3420
C 0.1134 -0.5997 1.0700
C -0.4077 0.4942 -1.0640

Rotational constants (GHz): 2.565, 0.537, 0.453

### Cc1ccc(/N=C\C=C/c2ccccc2)cc1, C16H15N

32
Cc1ccc(/N=C\C=C/c2ccccc2)cc1 C16H15N
H -0.2675 -0.8062 1.0471
H -3.6505 -1.2293 -1.3352
C -1.5319 -0.9254 -1.3259
C 3.0297 4.4371 1.7284
H 3.3985 4.0124 3.8012
H -1.2624 -4.6986 -2.0595
H -4.0628 -4.1119 -2.8959
H 1.9632 2.0074 3.8353
C -3.8531 -3.8976 -1.8472
H 0.0704 0.7783 2.7688
C 1.5518 2.9047 0.5970
C -1.3446 -3.6386 -1.8544
H 2.0770 0.5599 -0.4355
H 3.6533 5.3195 1.7134
C 0.5880 0.9351 1.8289
H -1.6057 0.1366 -1.1336
C -0.1918 -2.8740 -1.7585
H 2.4433 4.6175 -0.3287
C 2.3543 4.0394 0.5800
C -0.2742 -1.5107 -1.4689
C 0.4184 0.0109 0.8645
C -2.6815 -1.6992 -1.4468
C 1.1682 -0.0336 -0.3891
C 2.8853 3.7031 2.9018
C 2.0772 2.5750 2.9208
N 0.9185 -0.7612 -1.4147
H 1.0035 2.6226 -0.2909
H -4.7175 -3.3818 -1.4336
H 0.7836 -3.3192 -1.8965
H -3.7477 -4.8515 -1.3321
C -2.6098 -3.0657 -1.7039
C 1.4171 2.1450 1.7639

Rotational constants (GHz): 1.689, 0.167, 0.164

### O=[N+]([O-])[C@@H]1CC[C@H]1c1ccco1, C8H9NO3

21
O=[N+]([O-])[C@@H]1CC[C@H]1c1ccco1 C8H9NO3
H 0.9402 -2.5181 0.5886
C 2.0381 -1.0991 -0.7964
O 0.9161 1.6017 -2.7923
C 1.1149 0.1023 -1.0292
H 3.0890 -0.8879 -0.6258
N 0.7821 0.4395 -2.4402
C -0.8953 0.1690 0.6131
H -3.4779 1.5857 2.0539
H 1.4964 -0.9992 1.3285
H 1.9198 -1.8160 -1.6053
H -1.0078 2.3070 2.9663
C -2.2455 0.2893 0.6791
O 0.3869 -0.4712 -3.1540
O -0.3073 0.9818 1.5394
H -0.5669 -1.2409 -0.9207
C 0.0114 -0.6271 -0.2323
C -2.5181 1.2389 1.7165
C 1.1469 -1.4671 0.4110
H 1.4448 1.0223 -0.5597
H -2.9552 -0.2330 0.0623
C -1.3124 1.6222 2.1972

Rotational constants (GHz): 1.689, 0.625, 0.546